Calculated electron affinities of radicals (gas phase, 298.15 K, machine-learned potential, ±1.9 kJ/mol)

radical,anion,electron affinity (kJ/mol)
NC1C(F)CC1N[O],NC1C(F)CC1N[O-],77.0
NC1C(F)CC1[N]O,NC1C(F)CC1[N-]O,77.4
[NH]C12CCCC1OCC2,[NH-]C12CCCC1OCC2,103.7
[NH]C1(C=NO)CC1,[NH-]C1(C=NO)CC1,105.5
[NH]C1(N)CCCCO1,[NH-]C1(N)CCCCO1,123.6
[NH]C1(O)CCC2CCC21,[NH-]C1(O)CCC2CCC21,144.9
[NH]C1C(F)CC1NO,[NH-]C1C(F)CC1NO,146.9
[NH]C1(CCO)CCC1,[NH-]C1(CCO)CCC1,162.5
NC1(C=N[O])CC1,NC1(C=N[O-])CC1,163.3
[NH]C1(O)CC(F)C1N,[NH-]C1(O)CC(F)C1N,177.6
NC1(CC[O])CCC1,NC1(CC[O-])CCC1,212.4
NC1([O])CCC2CCC21,NC1([O-])CCC2CCC21,213.8
NC1([S])CCCN1,NC1([S-])CCCN1,216.3